Enthalpies of homolysis, calculated (isolated molecules, 298.15 K, some bonds left out, from a machine-learned potential, ±2 kJ/mol):

COC(=O)c1c(Cc2ccnnn2)cccc1NO

bond: radicals formed, enthalpy of homolysis (kJ/mol)
N-O: COC(=O)c1c([NH])cccc1Cc1ccnnn1 + [OH], 221.7
O-H: COC(=O)c1c(Cc2ccnnn2)cccc1N[O] + [H], 301.5
N-H: COC(=O)c1c(Cc2ccnnn2)cccc1[N]O + [H], 329.7
C-N: COC(=O)c1[c]cccc1Cc1ccnnn1 + [NH]O, 357.3
C-H: COC(=O)c1c([CH]c2ccnnn2)cccc1NO + [H], 364.6
C-C: [CH2]c1cccc(NO)c1C(=O)OC + [c]1ccnnn1, 381.5
C-C: COC(=O)c1[c]cccc1NO + [CH2]c1ccnnn1, 384.6
C-O: C[O] + O=[C]c1c(Cc2ccnnn2)cccc1NO, 411.2
C-H: [CH2]OC(=O)c1c(Cc2ccnnn2)cccc1NO + [H], 418.2
C-H: COC(=O)c1c(Cc2c[c]nnn2)cccc1NO + [H], 449.9
C-C: CO[C]=O + ONc1[c]c(Cc2ccnnn2)ccc1, 452.5
C-H: COC(=O)c1c(Cc2[c]cnnn2)cccc1NO + [H], 466.3
C-H: COC(=O)c1c(Cc2ccnnn2)c[c]cc1NO + [H], 470.1
C-H: COC(=O)c1c(Cc2ccnnn2)[c]ccc1NO + [H], 475.1
C-H: COC(=O)c1c(NO)[c]ccc1Cc1ccnnn1 + [H], 477.7

CSCC(=O)N(c1nccnn1)P(C)C

C-S: C[S] + [CH2]C(=O)N(c1nccnn1)P(C)C, 295.6
C-P: C[P]N(C(=O)CSC)c1nccnn1 + [CH3], 310.8
C-S: [CH3] + CP(C)N(C(=O)C[S])c1nccnn1, 315.5
C-N: CSC[C]=O + CP(C)[N]c1nccnn1, 316.4
C-C: [CH2]SC + CP(C)N([C]=O)c1nccnn1, 326.8
N-P: CSCC(=O)[N]c1nccnn1 + C[P]C, 336.8
C-H: CS[CH]C(=O)N(c1nccnn1)P(C)C + [H], 371.6
C-N: CSCC(=O)[N]P(C)C + [c]1nccnn1, 377.4
C-H: [CH2]SCC(=O)N(c1nccnn1)P(C)C + [H], 394.8
C-H: [CH2]P(C)N(C(=O)CSC)c1nccnn1 + [H], 413.6
C-H: CSCC(=O)N(c1n[c]cnn1)P(C)C + [H], 441.0
C-H: CSCC(=O)N(c1nc[c]nn1)P(C)C + [H], 460.7

O=[N+]([O-])c1nccc(C(F)(F)F)n1

C-N: O=[N+][O-] + FC(F)(F)c1ccn[c]n1, 262.7
C-C: O=[N+]([O-])c1n[c]ccn1 + F[C](F)F, 427.4
C-H: O=[N+]([O-])c1n[c]cc(C(F)(F)F)n1 + [H], 458.2
C-F: O=[N+]([O-])c1nccc([C](F)F)n1 + [F], 485.5
C-H: O=[N+]([O-])c1nc[c]c(C(F)(F)F)n1 + [H], 490.0

CC(=O)c1cnccc1C(F)(F)F

C-C: [CH3] + O=[C]c1cnccc1C(F)(F)F, 348.4
C-C: C[C]=O + FC(F)(F)c1[c]cncc1, 390.2
C-H: [CH2]C(=O)c1cnccc1C(F)(F)F + [H], 398.5
C-C: CC(=O)c1[c]ccnc1 + F[C](F)F, 427.0
C-H: CC(=O)c1[c]nccc1C(F)(F)F + [H], 447.0
C-H: CC(=O)c1cn[c]cc1C(F)(F)F + [H], 453.2
C-H: CC(=O)c1cnc[c]c1C(F)(F)F + [H], 479.1
C-F: CC(=O)c1cnccc1[C](F)F + [F], 490.6

CS(=O)(=O)CCCCO[N+](=O)[O-]

N-O: CS(=O)(=O)CCCC[O] + O=[N+][O-], 177.2
C-S: [CH3] + O=[N+]([O-])OCCCC[S](=O)=O, 301.3
C-S: C[S](=O)=O + [CH2]CCCO[N+](=O)[O-], 303.5
C-O: [CH2]CCCS(C)(=O)=O + [O][N+](=O)[O-], 351.7
C-C: [CH2]CS(C)(=O)=O + [CH2]CO[N+](=O)[O-], 376.2
C-C: [CH2]CCS(C)(=O)=O + [CH2]O[N+](=O)[O-], 381.1
C-C: [CH2]S(C)(=O)=O + [CH2]CCO[N+](=O)[O-], 390.8
C-H: CS(=O)(=O)C[CH]CCO[N+](=O)[O-] + [H], 410.4
C-H: CS(=O)(=O)[CH]CCCO[N+](=O)[O-] + [H], 412.6
C-H: CS(=O)(=O)CC[CH]CO[N+](=O)[O-] + [H], 416.4
C-H: [CH2]S(=O)(=O)CCCCO[N+](=O)[O-] + [H], 438.2

CS(=O)(=O)c1cccc2cc(CN)[nH]c12

C-N: [CH2]c1cc2cccc(S(C)(=O)=O)c2[nH]1 + [NH2], 299.5
C-S: [CH3] + NCc1cc2cccc([S](=O)=O)c2[nH]1, 301.5
C-H: CS(=O)(=O)c1cccc2cc([CH]N)[nH]c12 + [H], 337.1
C-S: C[S](=O)=O + NCc1cc2ccc[c]c2[nH]1, 367.0
N-H: CS(=O)(=O)c1cccc2c1[N]C(CN)=C2 + [H], 408.6
N-H: CS(=O)(=O)c1cccc2cc(C[NH])[nH]c12 + [H], 422.6
C-H: [CH2]S(=O)(=O)c1cccc2cc(CN)[nH]c12 + [H], 436.1
C-C: CS(=O)(=O)c1cccc2c[c][nH]c12 + [CH2]N, 438.2
C-H: CS(=O)(=O)c1cc[c]c2cc(CN)[nH]c12 + [H], 472.6
C-H: CS(=O)(=O)c1c[c]cc2cc(CN)[nH]c12 + [H], 474.6
C-H: CS(=O)(=O)c1[c]ccc2cc(CN)[nH]c12 + [H], 480.1
C-H: CS(=O)(=O)c1cccc2[c]c(CN)[nH]c12 + [H], 502.2

NCc1ccc2cc(N)oc2c1

C-N: [NH2] + [CH2]c1ccc2cc(N)oc2c1, 301.2
N-H: [NH]c1cc2ccc(CN)cc2o1 + [H], 331.5
C-H: N[CH]c1ccc2cc(N)oc2c1 + [H], 335.2
C-C: [CH2]N + Nc1cc2cc[c]cc2o1, 399.7
N-H: [NH]Cc1ccc2cc(N)oc2c1 + [H], 419.4
C-N: NCc1ccc2c[c]oc2c1 + [NH2], 471.0
C-H: NCc1[c]cc2cc(N)oc2c1 + [H], 471.8
C-H: NCc1c[c]c2cc(N)oc2c1 + [H], 473.6
C-H: NCc1[c]c2oc(N)cc2cc1 + [H], 479.6
C-H: NCc1ccc2[c]c(N)oc2c1 + [H], 505.2

CCC1CCN(C#N)CC1

C-C: [CH2]C + N#CN1CC[CH]CC1, 369.4
C-C: [CH3] + [CH2]C1CCN(C#N)CC1, 376.0
C-H: CCC1C[CH]N(C#N)CC1 + [H], 396.1
C-H: CC[C]1CCN(C#N)CC1 + [H], 410.0
C-H: C[CH]C1CCN(C#N)CC1 + [H], 413.8
C-H: CCC1[CH]CN(C#N)CC1 + [H], 421.7
C-H: [CH2]CC1CCN(C#N)CC1 + [H], 424.9
C-N: CCC1CC[N]CC1 + [C]#N, 466.4